Computed binding of pairs of molecules (isolated molecules, best geometry found, against the relaxed molecules far apart, ±0.1 kcal/mol)

pair: interaction energy (kcal/mol)
N[C@@H](O)C(=O)O with CN(C)C (trimethylamine): -13.4